**Calculated geometry and vibrations (gas phase, Å, at the energy minimum)**

**CC(=S)c1ccc(Cl)cc1, C8H7ClS**

17
CC(=S)c1ccc(Cl)cc1
C 0.961 2.477 -0.513
C 1.459 1.078 -0.278
S 3.061 0.765 -0.310
C 0.443 0.032 -0.027
C 0.817 -1.302 0.184
C -0.131 -2.283 0.415
C -1.478 -1.936 0.439
Cl -2.665 -3.158 0.726
C -1.881 -0.625 0.235
C -0.920 0.350 0.003
H 1.798 3.145 -0.683
H 0.390 2.829 0.348
H 0.298 2.504 -1.379
H 1.867 -1.556 0.162
H 0.162 -3.310 0.576
H -2.931 -0.374 0.258
H -1.248 1.366 -0.154

Vibrational wavenumbers, cm⁻¹: 29, 82, 167, 221, 252, 278, 316, 412, 415, 445, 453, 558, 585, 640, 726, 752, 836, 853, 905, 972, 1000, 1024, 1031, 1087, 1123, 1129, 1200, 1218, 1291, 1319, 1334, 1398, 1433, 1492, 1493, 1526, 1609, 1634, 3034, 3098, 3164, 3201, 3207, 3216, 3221
Zero-point energy: 79.2 kcal/mol
Entropy at 298.15 K (vibrations below 60 cm^-1 counted as 60): 401.9 J/(mol K)
Rotational constants (GHz): 2.956, 0.454, 0.394

**NC(=O)[C@@]1(S)CCC[C@H](S(=O)(=O)[C@H]2CCCCN2)N1, C11H21N3O3S2**

40
NC(=O)[C@@]1(S)CCC[C@H](S(=O)(=O)[C@H]2CCCCN2)N1
N 1.162 -0.749 2.092
C 0.380 -1.800 2.399
O 0.493 -2.453 3.424
C -0.751 -2.125 1.416
S -0.546 -3.860 0.891
C -2.091 -1.908 2.154
C -3.205 -1.705 1.140
C -2.995 -0.389 0.376
C -1.485 -0.136 0.239
S -1.169 0.803 -1.253
O -1.679 2.131 -1.043
O -1.622 0.023 -2.371
C 0.617 0.901 -1.366
C 0.990 1.707 -2.606
C 2.510 1.840 -2.667
C 3.053 2.424 -1.367
C 2.589 1.597 -0.176
N 1.128 1.441 -0.114
N -0.671 -1.338 0.177
H 1.855 -0.490 2.771
H 1.036 -0.184 1.262
H -0.249 -4.293 2.123
H -2.005 -1.024 2.795
H -2.273 -2.756 2.809
H -3.206 -2.548 0.446
H -4.177 -1.699 1.629
H -3.446 0.447 0.909
H -3.459 -0.443 -0.609
H -1.116 0.489 1.051
H 0.958 -0.132 -1.459
H 0.528 2.694 -2.538
H 0.600 1.216 -3.498
H 2.953 0.854 -2.833
H 2.793 2.463 -3.515
H 2.696 3.451 -1.250
H 4.143 2.462 -1.387
H 2.917 2.040 0.764
H 3.019 0.593 -0.232
H 0.703 2.353 0.033
H -0.976 -1.897 -0.613

Vibrational wavenumbers, cm⁻¹: 29, 55, 64, 75, 78, 108, 125, 153, 182, 198, 224, 237, 246, 253, 260, 271, 288, 331, 349, 357, 378, 389, 445, 451, 473, 482, 484, 520, 549, 564, 614, 631, 678, 683, 758, 781, 790, 792, 831, 849, 860, 882, 886, 908, 913, 925, 939, 961, 964, 986, 1023, 1039, 1074, 1080, 1085, 1103, 1114, 1139, 1147, 1152, 1167, 1175, 1183, 1197, 1241, 1243, 1258, 1267, 1297, 1307, 1322, 1339, 1356, 1357, 1362, 1370, 1371, 1381, 1385, 1392, 1397, 1408, 1481, 1490, 1492, 1494, 1498, 1500, 1508, 1510, 1510, 1629, 1742, 2701, 3022, 3024, 3028, 3032, 3043, 3050, 3060, 3076, 3084, 3091, 3092, 3095, 3102, 3109, 3118, 3126, 3470, 3480, 3493, 3681
Zero-point energy: 211.3 kcal/mol
Entropy at 298.15 K (vibrations below 60 cm^-1 counted as 60): 586.0 J/(mol K)
Rotational constants (GHz): 0.493, 0.234, 0.189